Computed bonds broken and formed (isolated molecules, 298.15 K, bond dissociation enthalpies in kcal/mol, ±0.6 kcal/mol)

C#CCNc1cccc(C(C)(C)C)c1 + C (methane) → C#CCC (ethylacetylene) + CC(C)(C)c1cccc(N)c1
Broken: C-N in C#CCNc1cccc(C(C)(C)C)c1 59.9, C-H in C (methane) 104.7
Formed: C-C in C#CCC (ethylacetylene) 78.9, N-H in CC(C)(C)c1cccc(N)c1 90.3
ΔH = 164.6 - 169.2 = -4.6 kcal/mol